Enthalpies of isomers, computed (isolated molecules, 298.15 K)

**C11H10O6 (±0.7 kcal/mol)**

isomer: enthalpy above the lowest of these (kcal/mol)
- CC(=O)OCOC(=O)c1cccc(C(=O)O)c1: 0.0
- COC(=O)c1cccc(C(=O)OCC(=O)O)c1: 6.4
- CC(=O)Oc1cccc(C(=O)OCC(=O)O)c1: 6.9

**C11H15N (±0.2 kcal/mol)**

- CC(C)/C=C/c1ccc(N)cc1: 0.0
- CC(C)/C=C\c1ccc(N)cc1: 1.9

**C16H24N2O2 (±0.3 kcal/mol)**

- CC(C)OCC[C@]1(N)Cc2cccc(C(N)=O)c2[C@H]1C: 0.0
- CC(C)OCC[C@]1(N)Cc2cccc(C(N)=O)c2[C@@H]1C: 0.4

**C8H8O2S2 (±0.5 kcal/mol)**

- O=C(O)CC(=S)Cc1cccs1: 0.0
- O=C(/C=C(\O)c1cccs1)CS: 2.7
- O=CCSC(=O)Cc1cccs1: 8.2
- CS(=O)(=O)C#CCc1cccs1: 57.7
- CS(=O)(=O)C1=C[C@H]1c1cccs1: 70.2